# Heats of reaction (computed, gas phase, 298.15 K, machine-learned potential, ±0.6 kcal/mol)

reaction                                       reaction enthalpy (kcal/mol)  Gibbs energy of reaction (kcal/mol)
Cc1ccc(C=O)o1 + OO → Cc1ccc(C(=O)O)o1 + O      -85.9                         -84.6
Cc1ccc(C=O)o1 + ClCl → Cc1cc(Cl)c(C=O)o1 + Cl  -25.5                         -25.1